Heats of reaction, computed (isolated molecules, 298.15 K, ±3 kJ/mol)

| reaction | type | ΔH (kJ/mol) |
| --- | --- | --- |
| COC(=S)Cc1cccs1 + ClCl (chlorine) ⇌ COC(=S)C(Cl)c1cccs1 + Cl (hydrogen chloride) | chlorination of a saturated carbon | -108 |
| COC(=S)Cc1cccs1 + C (methane) ⇌ CCc1cccs1 (2-ethylthiophene) + COC=S | exchange of groups with methane | 32 |
| COC(=S)Cc1cccs1 + O[N+](=O)[O-] (nitric acid) ⇌ COC(=S)Cc1sccc1[N+](=O)[O-] + O (water) | nitration of the aromatic ring with nitric acid | -124 |
| COC(=S)Cc1cccs1 + ClCl (chlorine) ⇌ COC(=S)Cc1cc(Cl)cs1 + Cl (hydrogen chloride) | chlorination of the aromatic ring | -115 |
| COC(=S)Cc1cccs1 + ClCl (chlorine) ⇌ COC(=S)Cc1ccc(Cl)s1 + Cl (hydrogen chloride) | chlorination of the aromatic ring | -106 |
| COC(=S)Cc1cccs1 + ClCl (chlorine) ⇌ S=C(Cc1cccs1)OCCl + Cl (hydrogen chloride) | chlorination of a saturated carbon | -114 |
| COC(=S)Cc1cccs1 + C (methane) ⇌ COC(C)=S + Cc1cccs1 (2-methylthiophene) | exchange of groups with methane | 5 |
| COC(=S)Cc1cccs1 + O[N+](=O)[O-] (nitric acid) ⇌ COC(=S)Cc1cc([N+](=O)[O-])cs1 + O (water) | nitration of the aromatic ring with nitric acid | -122 |
| COCC(=S)OCC(N)=O + O (water) ⇌ COCC(=S)OCC(=O)O + N (ammonia) | hydrolysis of the C(=O)-N bond | 13 |
| COCC(=S)OCC(N)=O + ClCl (chlorine) ⇌ COCC(=S)OC(Cl)C(N)=O + Cl (hydrogen chloride) | chlorination of a saturated carbon | -102 |
| COCC(=S)OCC(N)=O + C (methane) ⇌ CCOC(=S)COC + NC=O (formamide) | exchange of groups with methane | 29 |
| COCC(=S)OCC(N)=O + C (methane) ⇌ CCOC + NC(=O)COC=S | exchange of groups with methane | 26 |
| COCC(=S)OCC(N)=O + ClCl (chlorine) ⇌ NC(=O)COC(=S)COCCl + Cl (hydrogen chloride) | chlorination of a saturated carbon | -131 |
| COCC(=S)OCc1ccccc1 + ClCl (chlorine) ⇌ COCC(=S)OCc1ccc(Cl)cc1 + Cl (hydrogen chloride) | chlorination of the aromatic ring | -121 |
| COCC(=S)OCc1ccccc1 + O[N+](=O)[O-] (nitric acid) ⇌ COCC(=S)OCc1cccc([N+](=O)[O-])c1 + O (water) | nitration of the aromatic ring with nitric acid | -121 |
| COCC(=S)OCc1ccccc1 + O[N+](=O)[O-] (nitric acid) ⇌ COCC(=S)OCc1ccccc1[N+](=O)[O-] + O (water) | nitration of the aromatic ring with nitric acid | -111 |
| COCC(=S)OCc1ccccc1 + C (methane) ⇌ COCC(=S)OC + Cc1ccccc1 (toluene) | exchange of groups with methane | 18 |
| COCC(=S)OCc1ccccc1 + C (methane) ⇌ CC(=S)OCc1ccccc1 + COC (dimethyl ether) | exchange of groups with methane | 10 |
| COCC(=S)OCc1ccccc1 + ClCl (chlorine) ⇌ COCC(=S)OC(Cl)c1ccccc1 + Cl (hydrogen chloride) | chlorination of a saturated carbon | -120 |
| COCC(=S)OCc1ccccc1 + ClCl (chlorine) ⇌ COCC(=S)OCc1cccc(Cl)c1 + Cl (hydrogen chloride) | chlorination of the aromatic ring | -123 |
| COCC(=S)OCc1ccccc1 + ClCl (chlorine) ⇌ COC(Cl)C(=S)OCc1ccccc1 + Cl (hydrogen chloride) | chlorination of a saturated carbon | -128 |